# Dissociation curves (computed, gas phase, molecules kept rigid in the shapes that they have in contact, zero with the same shapes far apart, ±0.4 kJ/mol)

## COCC(Cl)Cl and chloroform, ClC(Cl)Cl, Cl···Cl

distance (Å),interaction energy (kJ/mol)
3.39,-11
3.59,-17
3.79,-18
3.99,-17
4.19,-16
4.49,-13
4.79,-10
5.29,-6
5.79,-4
6.79,-2
7.79,-1
9.79,0

## allene, C=C=C and methanethiol, CS, C···S

distance (Å),interaction energy (kJ/mol)
3.36,-6
3.56,-11
3.76,-12
3.96,-12
4.16,-10
4.46,-8
4.76,-6
5.26,-3
5.76,-2
6.76,-1
7.76,0
9.76,0